**Conformers, computed (isolated molecules, atoms numbered as in the SMILES, hydrogens last, from a machine-learned potential, ±0.4 kJ/mol)**

**C[C@@H]1CC[C@@H]2[C@H]1O[C@@H]1CSC[C@@H](C[C@@H](O)CP(C)C)[C@@H]21**

conformer: shape | ΔE (kJ/mol)
1: C11-C12-C13-C14 -52°; C12-C13-C14-O15 75°; C13-C14-O15-H40 25°; C13-C14-C16-P17 179°; C14-C16-P17-C18 -171°; O7 on C8 equatorial; C13 on C12 axial; C5 on C20 equatorial | 0.00
2: C11-C12-C13-C14 -93°; C12-C13-C14-O15 62°; C13-C14-O15-H40 -177°; C13-C14-C16-P17 95°; C14-C16-P17-C18 -39°; O7 on C8 equatorial; C13 on C12 axial; C5 on C20 equatorial | 3.50
3: C11-C12-C13-C14 -52°; C12-C13-C14-O15 -179°; C13-C14-O15-H40 -62°; C13-C14-C16-P17 175°; C14-C16-P17-C18 -74°; O7 on C8 equatorial; C13 on C12 axial; C5 on C20 equatorial | 5.59
4: C11-C12-C13-C14 -58°; C12-C13-C14-O15 -32°; C13-C14-O15-H40 -68°; C13-C14-C16-P17 177°; C14-C16-P17-C18 90°; O7 on C8 equatorial; C13 on C12 axial; C5 on C20 equatorial | 9.83
5: C11-C12-C13-C14 74°; C12-C13-C14-O15 151°; C13-C14-O15-H40 169°; C13-C14-C16-P17 180°; C14-C16-P17-C18 178°; O7 on C8 equatorial; C13 on C12 axial; C5 on C20 equatorial | 9.92

**C[C@@H]1CC[C@@H]2[C@H]1O[C@H]1CSC[C@@H](C[C@H](O)CP(C)C)[C@@H]21**

1: C11-C12-C13-C14 -168°; C12-C13-C14-O15 176°; C13-C14-O15-H40 55°; C13-C14-C16-P17 52°; C14-C16-P17-C18 86°; O7 on C8 equatorial; C13 on C12 equatorial; C5 on C20 axial | 0.00
2: C11-C12-C13-C14 -97°; C12-C13-C14-O15 -176°; C13-C14-O15-H40 -172°; C13-C14-C16-P17 179°; C14-C16-P17-C18 85°; O7 on C8 equatorial; C13 on C12 equatorial; C5 on C20 axial | 1.12
3: C11-C12-C13-C14 -56°; C12-C13-C14-O15 72°; C13-C14-O15-H40 38°; C13-C14-C16-P17 -171°; C14-C16-P17-C18 174°; O7 on C8 axial; C13 on C12 axial; C5 on C20 equatorial | 5.01
4: C11-C12-C13-C14 -56°; C12-C13-C14-O15 -54°; C13-C14-O15-H40 -171°; C13-C14-C16-P17 -178°; C14-C16-P17-C18 -175° | 5.67
5: C11-C12-C13-C14 -153°; C12-C13-C14-O15 -68°; C13-C14-O15-H40 -64°; C13-C14-C16-P17 -69°; C14-C16-P17-C18 -176°; O7 on C8 equatorial; C13 on C12 equatorial; C5 on C20 axial | 6.45

**C[C@@H]1CC[C@@H]2[C@@H]1OCCC[C@@]2(/C=C/c1cccnn1)S(C)(=O)=O**

1: C10-C11-C12-C13 39°; C12-C13-C14-C15 179°; C10-C11-S20-C21 -161° | 0.00
2: C10-C11-C12-C13 33°; C12-C13-C14-C15 177°; C10-C11-S20-C21 -163° | 2.98
3: C10-C11-C12-C13 -13°; C12-C13-C14-C15 169°; C10-C11-S20-C21 -71° | 3.41
4: C10-C11-C12-C13 -113°; C12-C13-C14-C15 2°; C10-C11-S20-C21 -167° | 3.97
5: C10-C11-C12-C13 39°; C12-C13-C14-C15 -169°; C10-C11-S20-C21 68° | 7.94

**C[C@@H]1CC[C@@H]2[C@@H]1OCCC[C@]2(/C=C\c1cccnn1)S(C)(=O)=O**

1: C10-C11-C12-C13 -5°; C12-C13-C14-C15 122°; C10-C11-S20-C21 49° | 0.00
2: C10-C11-C12-C13 42°; C12-C13-C14-C15 -154°; C10-C11-S20-C21 68° | 14.61
3: C10-C11-C12-C13 44°; C12-C13-C14-C15 -158°; C10-C11-S20-C21 68° | 14.66
4: C10-C11-C12-C13 -8°; C12-C13-C14-C15 124°; C10-C11-S20-C21 42° | 14.84
5: C10-C11-C12-C13 140°; C12-C13-C14-C15 -131°; C10-C11-S20-C21 178° | 19.38